# Conformers of CC(C)(C)CC(C)(C)c1ccnc(Sc2nonc2F)n1, computed (gas phase, atoms numbered as in the SMILES, hydrogens last, ±0.4 kJ/mol)

conformer	shape	energy above the lowest (kJ/mol)
1	C1-C2-C5-C6 -165°; C2-C5-C6-C7 -174°; C5-C6-C9-C10 -142°; N12-C13-S14-C15 177°; C13-S14-C15-N16 -115°	0.00
2	C1-C2-C5-C6 -167°; C2-C5-C6-C7 -173°; C5-C6-C9-C10 -132°; N12-C13-S14-C15 177°; C13-S14-C15-N16 116°	0.87
3	C1-C2-C5-C6 -47°; C2-C5-C6-C7 -174°; C5-C6-C9-C10 -135°; N12-C13-S14-C15 -2°; C13-S14-C15-N16 123°	5.36
4	C1-C2-C5-C6 171°; C2-C5-C6-C7 -73°; C5-C6-C9-C10 -119°; N12-C13-S14-C15 6°; C13-S14-C15-N16 -125°	7.24